Calculated positions (Å) and forces (eV/Å, ±0.009), one bond to hydrogen stretched or pressed. Atoms in the order of the SMILES, hydrogens last

| molecule | bond | relaxed length (Å) | length (Å) | force on H, away from its neighbour (eV/Å) | energy above the relaxed shape (eV) |
| --- | --- | --- | --- | --- | --- |
| CC(C)CC(=O)/N=C\c1ccc([N+](=O)[O-])cc1 | C1–H18 | 1.089 | 1.002 | 3.737 | 0.150 |
| COC(=O)/C=C/C=C\C=C/C(C)(C)C | C8–H21 | 1.081 | 0.995 | 3.916 | 0.155 |

## CC(C)CC(=O)/N=C\c1ccc([N+](=O)[O-])cc1

31
positions, forces
C 1.816 1.733 -0.572 -2.729 -2.215 -0.242
C 1.461 1.495 -2.034 -0.036 -0.046 0.012
C 2.670 0.966 -2.798 -0.025 -0.005 0.000
C 0.302 0.518 -2.175 -0.015 -0.023 -0.024
C -1.028 1.056 -1.697 0.006 -0.022 -0.003
O -1.233 2.206 -1.387 -0.010 0.016 0.001
N -2.065 0.117 -1.784 0.015 0.039 -0.031
C -2.398 -0.702 -0.874 -0.018 -0.032 0.039
C -1.823 -0.870 0.478 -0.001 -0.004 -0.013
C -1.932 -2.133 1.066 -0.001 -0.002 0.010
C -1.379 -2.388 2.311 0.008 0.020 -0.023
C -0.734 -1.350 2.965 -0.019 -0.011 -0.020
N -0.142 -1.608 4.285 -0.001 -0.040 -0.002
O -0.258 -2.735 4.744 0.001 0.024 -0.004
O 0.430 -0.682 4.838 0.004 0.020 0.012
C -0.636 -0.077 2.425 0.025 0.014 0.044
C -1.187 0.162 1.174 -0.001 0.000 -0.014
H 2.594 2.360 -0.496 2.905 2.335 0.266
H 2.096 0.793 -0.089 -0.062 -0.029 -0.011
H 0.981 2.169 -0.026 -0.058 -0.049 -0.008
H 1.151 2.445 -2.473 -0.003 0.006 -0.005
H 2.998 0.011 -2.383 0.005 0.001 -0.004
H 2.438 0.812 -3.852 0.012 0.008 0.011
H 3.505 1.662 -2.733 0.007 0.002 0.002
H 0.161 0.226 -3.219 0.002 0.002 0.008
H 0.509 -0.410 -1.630 -0.002 0.010 -0.005
H -3.191 -1.406 -1.123 0.007 0.008 0.006
H -2.445 -2.925 0.536 0.004 0.002 0.000
H -1.439 -3.359 2.775 -0.004 -0.014 0.011
H -0.143 0.703 2.984 -0.011 -0.012 -0.016
H -1.143 1.156 0.756 -0.002 0.001 0.000

## COC(=O)/C=C/C=C\C=C/C(C)(C)C

32
positions, forces
C -0.187 5.593 3.985 -0.001 -0.002 0.014
O 0.422 4.941 2.867 0.002 -0.014 -0.007
C -0.079 3.721 2.600 -0.026 -0.008 -0.005
O -0.965 3.212 3.244 0.028 0.011 -0.017
C 0.596 3.120 1.436 -0.001 0.010 0.024
C 0.241 1.898 1.004 0.001 0.012 0.009
C 0.864 1.253 -0.127 -0.042 0.034 0.068
C 0.555 0.028 -0.610 -1.956 1.137 2.944
C -0.459 -0.860 -0.078 -0.036 0.064 0.083
C -0.786 -2.085 -0.532 0.004 -0.003 -0.034
C -0.212 -2.870 -1.697 0.012 -0.007 0.022
C -0.949 -4.208 -1.773 -0.030 -0.003 0.012
C 1.278 -3.161 -1.488 -0.004 0.005 0.037
C -0.429 -2.132 -3.022 -0.011 0.036 -0.001
H 0.320 6.546 4.077 -0.004 0.001 0.001
H -1.249 5.738 3.804 0.006 0.001 0.005
H -0.059 4.999 4.885 -0.003 0.008 -0.009
H 1.376 3.695 0.956 -0.006 -0.001 0.004
H -0.550 1.394 1.544 0.010 0.000 -0.010
H 1.649 1.812 -0.624 -0.007 -0.008 0.000
H 1.075 -0.285 -1.398 2.034 -1.252 -3.104
H -1.016 -0.502 0.778 -0.004 -0.015 0.001
H -1.578 -2.591 0.010 -0.005 -0.005 0.006
H -2.018 -4.055 -1.932 0.020 -0.001 0.003
H -0.819 -4.776 -0.851 -0.002 0.003 -0.001
H -0.565 -4.807 -2.599 -0.001 -0.008 -0.009
H 1.435 -3.701 -0.553 -0.005 0.008 -0.020
H 1.652 -3.779 -2.305 0.009 -0.003 -0.013
H 1.876 -2.253 -1.450 -0.003 0.015 -0.007
H -1.490 -1.940 -3.183 0.012 -0.002 0.001
H 0.090 -1.175 -3.052 0.003 -0.009 0.007
H -0.063 -2.741 -3.850 0.006 -0.004 -0.001